Calculated bond strengths (gas phase, 298.15 K, machine-learned potential, ±2 kJ/mol):

**COC(=O)c1cncc(Cc2ccccc2)c1**

| bond | radicals formed | bond dissociation enthalpy (kJ/mol) |
| --- | --- | --- |
| C-O | methyl radical ([CH3]) + [O]C(=O)c1cncc(Cc2ccccc2)c1 | 370 |
| C-O | methoxy radical (C[O]) + O=[C]c1cncc(Cc2ccccc2)c1 | 422 |
| C-C | CO[C]=O + [c]1cncc(Cc2ccccc2)c1 | 449 |
| C-C | COC(=O)c1c[c]cnc1 + benzyl radical ([CH2]c1ccccc1) | 384 |
| C-C | [CH2]c1cncc(C(=O)OC)c1 + phenyl radical ([c]1ccccc1) | 381 |
| C-H | [CH2]OC(=O)c1cncc(Cc2ccccc2)c1 + hydrogen atom ([H]) | 416 |
| C-H | COC(=O)c1[c]ncc(Cc2ccccc2)c1 + hydrogen atom ([H]) | 453 |
| C-H | COC(=O)c1cn[c]c(Cc2ccccc2)c1 + hydrogen atom ([H]) | 449 |
| C-H | COC(=O)c1cncc([CH]c2ccccc2)c1 + hydrogen atom ([H]) | 349 |
| C-H | COC(=O)c1cncc(Cc2[c]cccc2)c1 + hydrogen atom ([H]) | 471 |
| C-H | COC(=O)c1cncc(Cc2c[c]ccc2)c1 + hydrogen atom ([H]) | 471 |
| C-H | COC(=O)c1cncc(Cc2cc[c]cc2)c1 + hydrogen atom ([H]) | 473 |
| C-H | COC(=O)c1[c]c(Cc2ccccc2)cnc1 + hydrogen atom ([H]) | 475 |

**COC(=O)c1cncc(O)c1**

| bond | radicals formed | bond dissociation enthalpy (kJ/mol) |
| --- | --- | --- |
| C-O | methyl radical ([CH3]) + [O]C(=O)c1cncc(O)c1 | 372 |
| C-O | methoxy radical (C[O]) + O=[C]c1cncc(O)c1 | 423 |
| C-C | CO[C]=O + Oc1c[c]cnc1 | 448 |
| C-O | COC(=O)c1c[c]cnc1 + hydroxyl radical ([OH]) | 466 |
| C-H | [CH2]OC(=O)c1cncc(O)c1 + hydrogen atom ([H]) | 416 |
| C-H | COC(=O)c1[c]ncc(O)c1 + hydrogen atom ([H]) | 457 |
| C-H | COC(=O)c1cn[c]c(O)c1 + hydrogen atom ([H]) | 445 |
| O-H | COC(=O)c1cncc([O])c1 + hydrogen atom ([H]) | 375 |
| C-H | COC(=O)c1[c]c(O)cnc1 + hydrogen atom ([H]) | 479 |

**COC(=O)c1cncc(OC(C)=O)c1**

| bond | radicals formed | bond dissociation enthalpy (kJ/mol) |
| --- | --- | --- |
| C-O | methyl radical ([CH3]) + CC(=O)Oc1cncc(C([O])=O)c1 | 372 |
| C-O | methoxy radical (C[O]) + CC(=O)Oc1cncc([C]=O)c1 | 423 |
| C-C | CO[C]=O + CC(=O)Oc1c[c]cnc1 | 450 |
| C-O | COC(=O)c1c[c]cnc1 + CC([O])=O | 416 |
| C-O | COC(=O)c1cncc([O])c1 + acetyl radical (C[C]=O) | 325 |
| C-C | COC(=O)c1cncc(O[C]=O)c1 + methyl radical ([CH3]) | 395 |
| C-H | [CH2]OC(=O)c1cncc(OC(C)=O)c1 + hydrogen atom ([H]) | 416 |
| C-H | COC(=O)c1[c]ncc(OC(C)=O)c1 + hydrogen atom ([H]) | 456 |
| C-H | COC(=O)c1cn[c]c(OC(C)=O)c1 + hydrogen atom ([H]) | 452 |
| C-H | [CH2]C(=O)Oc1cncc(C(=O)OC)c1 + hydrogen atom ([H]) | 412 |
| C-H | COC(=O)c1[c]c(OC(C)=O)cnc1 + hydrogen atom ([H]) | 478 |

**COC(=O)c1cncc(S(C)(=O)=O)c1**

| bond | radicals formed | bond dissociation enthalpy (kJ/mol) |
| --- | --- | --- |
| C-O | methyl radical ([CH3]) + CS(=O)(=O)c1cncc(C([O])=O)c1 | 376 |
| C-O | methoxy radical (C[O]) + CS(=O)(=O)c1cncc([C]=O)c1 | 426 |
| C-C | CO[C]=O + CS(=O)(=O)c1c[c]cnc1 | 449 |
| C-S | COC(=O)c1c[c]cnc1 + C[S](=O)=O | 340 |
| C-S | COC(=O)c1cncc([S](=O)=O)c1 + methyl radical ([CH3]) | 303 |
| C-H | [CH2]OC(=O)c1cncc(S(C)(=O)=O)c1 + hydrogen atom ([H]) | 417 |
| C-H | COC(=O)c1[c]ncc(S(C)(=O)=O)c1 + hydrogen atom ([H]) | 455 |
| C-H | COC(=O)c1cn[c]c(S(C)(=O)=O)c1 + hydrogen atom ([H]) | 455 |
| C-H | [CH2]S(=O)(=O)c1cncc(C(=O)OC)c1 + hydrogen atom ([H]) | 437 |
| C-H | COC(=O)c1[c]c(S(C)(=O)=O)cnc1 + hydrogen atom ([H]) | 480 |

**COC(=O)c1cncc(S)c1**

| bond | radicals formed | bond dissociation enthalpy (kJ/mol) |
| --- | --- | --- |
| C-O | methyl radical ([CH3]) + [O]C(=O)c1cncc(S)c1 | 372 |
| C-O | methoxy radical (C[O]) + O=[C]c1cncc(S)c1 | 424 |
| C-C | CO[C]=O + Sc1c[c]cnc1 | 449 |
| C-S | COC(=O)c1c[c]cnc1 + sulfanyl radical ([SH]) | 368 |
| C-H | [CH2]OC(=O)c1cncc(S)c1 + hydrogen atom ([H]) | 417 |
| C-H | COC(=O)c1[c]ncc(S)c1 + hydrogen atom ([H]) | 456 |
| C-H | COC(=O)c1cn[c]c(S)c1 + hydrogen atom ([H]) | 449 |
| S-H | COC(=O)c1cncc([S])c1 + hydrogen atom ([H]) | 341 |
| C-H | COC(=O)c1[c]c(S)cnc1 + hydrogen atom ([H]) | 476 |

**COC(=O)c1cncc([N+](=O)[O-])c1**

| bond | radicals formed | bond dissociation enthalpy (kJ/mol) |
| --- | --- | --- |
| C-O | methyl radical ([CH3]) + [O]C(=O)c1cncc([N+](=O)[O-])c1 | 377 |
| C-O | methoxy radical (C[O]) + O=[C]c1cncc([N+](=O)[O-])c1 | 427 |
| C-C | CO[C]=O + O=[N+]([O-])c1c[c]cnc1 | 449 |
| C-H | [CH2]OC(=O)c1cncc([N+](=O)[O-])c1 + hydrogen atom ([H]) | 417 |
| C-H | COC(=O)c1[c]ncc([N+](=O)[O-])c1 + hydrogen atom ([H]) | 457 |
| C-H | COC(=O)c1cn[c]c([N+](=O)[O-])c1 + hydrogen atom ([H]) | 458 |
| C-H | COC(=O)c1[c]c([N+](=O)[O-])cnc1 + hydrogen atom ([H]) | 487 |
| C-N | COC(=O)c1c[c]cnc1 + O=[N+][O-] | 297 |